Calculated deprotonation enthalpies of CC(=O)NC1CC1N(C)CCCO (gas phase, 298.15 K, ±0.6 kcal/mol)

| ion formed | atom | deprotonation enthalpy (kcal/mol) |
| --- | --- | --- |
| CC(=O)[N-]C1CC1N(C)CCCO | N | 349.5 |
| [CH2-]C(=O)NC1CC1N(C)CCCO | C | 365.5 |
| CC(=O)NC1CC1N(C)CCC[O-] | O | 373.8 |